Enthalpies of homolysis, computed (gas phase, 298.15 K, machine-learned potential, ±1.9 kJ/mol):

Oc1cnc(Cl)nc1:

bond: radicals formed | enthalpy of homolysis (kJ/mol)
- C-O: hydroxyl radical, [OH] + Clc1nc[c]cn1 | 467
- C-Cl: Oc1cn[c]nc1 + chlorine atom, [Cl] | 393
- O-H: [O]c1cnc(Cl)nc1 + hydrogen atom, [H] | 372
- C-H: Oc1[c]nc(Cl)nc1 + hydrogen atom, [H] | 445

O=C(O)c1cc2cccc(C3CC3)c2[nH]1:

- C-O: O=[C]c1cc2cccc(C3CC3)c2[nH]1 + hydroxyl radical, [OH] | 460
- C-C: O=[C]O + [c]1cc2cccc(C3CC3)c2[nH]1 | 485
- C-C: O=C(O)c1cc2ccc[c]c2[nH]1 + [CH]1CC1 | 479
- O-H: [O]C(=O)c1cc2cccc(C3CC3)c2[nH]1 + hydrogen atom, [H] | 466
- C-H: O=C(O)c1[c]c2cccc(C3CC3)c2[nH]1 + hydrogen atom, [H] | 504
- C-H: O=C(O)c1cc2[c]ccc(C3CC3)c2[nH]1 + hydrogen atom, [H] | 475
- C-H: O=C(O)c1cc2c[c]cc(C3CC3)c2[nH]1 + hydrogen atom, [H] | 473
- C-H: O=C(O)c1cc2cc[c]c(C3CC3)c2[nH]1 + hydrogen atom, [H] | 473
- C-H: O=C(O)c1cc2cccc([C]3CC3)c2[nH]1 + hydrogen atom, [H] | 401
- C-H: O=C(O)c1cc2cccc(C3[CH]C3)c2[nH]1 + hydrogen atom, [H] | 456
- N-H: O=C(O)C1=Cc2cccc(C3CC3)c2[N]1 + hydrogen atom, [H] | 401

CC(C)(Cl)CCl:

- C-C: methyl radical, [CH3] + C[C](Cl)CCl | 364
- C-Cl: C[C](C)CCl + chlorine atom, [Cl] | 345
- C-C: C[C](C)Cl + [CH2]Cl | 360
- C-Cl: [CH2]C(C)(C)Cl + chlorine atom, [Cl] | 352
- C-H: [CH2]C(C)(Cl)CCl + hydrogen atom, [H] | 427
- C-H: CC(C)(Cl)[CH]Cl + hydrogen atom, [H] | 410